**Computed conformers (gas phase, atoms numbered as in the SMILES, hydrogens last, from a machine-learned potential, ±0.4 kJ/mol)**

CCOC1(C(=O)c2cc(S)n(/C=N\c3ccccc3)n2)CCCC1:

conformer,shape,ΔE (kJ/mol)
1,C1-C2-O3-C4 -160°; C2-O3-C4-C5 74°; O3-C4-C5-O6 -1°; C4-C5-C7-C8 180°; C8-C9-S10-H31 -101°,0.00
2,C1-C2-O3-C4 160°; C2-O3-C4-C5 -75°; O3-C4-C5-O6 2°; C4-C5-C7-C8 179°; C8-C9-S10-H31 -100°,0.15
3,C1-C2-O3-C4 -175°; C2-O3-C4-C5 168°; O3-C4-C5-O6 127°; C4-C5-C7-C8 166°; C8-C9-S10-H31 -96°,5.39
4,C1-C2-O3-C4 175°; C2-O3-C4-C5 -63°; O3-C4-C5-O6 138°; C4-C5-C7-C8 -3°; C8-C9-S10-H31 49°,12.18
5,C1-C2-O3-C4 173°; C2-O3-C4-C5 -65°; O3-C4-C5-O6 143°; C4-C5-C7-C8 -8°; C8-C9-S10-H31 111°,15.04

O[C@@H]1CCC[C@@H](C2CC2)O1:

conformer,shape,ΔE (kJ/mol)
1,H11-O1-C2-C3 -179°; C5-C6-C7-C8 -156°; O1 on C2 axial; C7 on C6 equatorial,0.00
2,H11-O1-C2-C3 -179°; C5-C6-C7-C8 155°; O1 on C2 axial; C7 on C6 equatorial,1.73
3,H11-O1-C2-C3 -179°; C5-C6-C7-C8 44°; O1 on C2 axial; C7 on C6 equatorial,7.21
4,H11-O1-C2-C3 37°; C5-C6-C7-C8 -86°; O1 on C2 axial; C7 on C6 equatorial,11.37
5,H11-O1-C2-C3 173°; C5-C6-C7-C8 -94°; O1 on C2 equatorial; C7 on C6 axial,13.17

CC(=O)OC(=O)C=O:

conformer,shape,ΔE (kJ/mol)
1,C1-C2-O4-C5 162°; C2-O4-C5-O6 138°; O4-C5-C7-O8 -22°,0.00
2,C1-C2-O4-C5 -77°; C2-O4-C5-O6 -1°; O4-C5-C7-O8 -8°,9.33
3,C1-C2-O4-C5 179°; C2-O4-C5-O6 0°; O4-C5-C7-O8 0°,10.61
4,C1-C2-O4-C5 38°; C2-O4-C5-O6 7°; O4-C5-C7-O8 177°,13.61